**Bond dissociation enthalpies of CNS(=O)(=O)COC, calculated (gas phase, 298.15 K, from a machine-learned potential, ±0.5 kcal/mol)**

bond: radicals formed; bond dissociation enthalpy (kcal/mol)
- C-N: methyl radical ([CH3]) + COCS([NH])(=O)=O; 89.3
- N-S: C[NH] + COC[S](=O)=O; 73.7
- C-S: CN[S](=O)=O + [CH2]OC; 69.1
- C-O: [CH2]S(=O)(=O)NC + methoxy radical (C[O]); 86.5
- C-O: CNS(=O)(=O)C[O] + methyl radical ([CH3]); 86.0
- C-H: [CH2]NS(=O)(=O)COC + hydrogen atom ([H]); 95.6
- N-H: C[N]S(=O)(=O)COC + hydrogen atom ([H]); 101.5
- C-H: CNS(=O)(=O)[CH]OC + hydrogen atom ([H]); 96.1
- C-H: [CH2]OCS(=O)(=O)NC + hydrogen atom ([H]); 98.7